## Computed electron affinities of radicals (gas phase, 298.15 K, ±0.6 kcal/mol)

radical	anion	electron affinity (kcal/mol)
O=Cc1cccc([N]C(=O)CO)c1	O=Cc1cccc([N-]C(=O)CO)c1	78.7
O=Cc1cccc(NC(=O)[CH]O)c1	O=Cc1cccc(NC(=O)[CH-]O)c1	38.5
O=Cc1cccc([N]C(=O)CS)c1	O=Cc1cccc([N-]C(=O)CS)c1	75.8
O=Cc1cccc(NC(=O)[CH]S)c1	O=Cc1cccc(NC(=O)[CH-]S)c1	55.8
O=Cc1cccc(NC(=O)C[S])c1	O=Cc1cccc(NC(=O)C[S-])c1	70.8